Calculated bond strengths (gas phase, 298.15 K, some bonds left out, from a machine-learned potential, ±0.02 eV)

CC(=O)NCNC(=O)C(N)C#N:

bond,radicals formed,bond dissociation enthalpy (eV)
C-C,[CH3] + N#CC(N)C(=O)NCN[C]=O,3.896
C-N,C[C]=O + N#CC(N)C(=O)NC[NH],4.288
C-N,CC([NH])=O + [CH2]NC(=O)C(N)C#N,4.039
C-N,[CH2]NC(C)=O + N#CC(N)C([NH])=O,4.183
C-N,CC(=O)NC[NH] + N#CC(N)[C]=O,4.451
C-C,CC(=O)NCN[C]=O + N#C[CH]N,3.061
C-N,CC(=O)NCNC(=O)[CH]C#N + [NH2],3.280
C-C,CC(=O)NCNC(=O)[CH]N + [C]#N,4.399
C-H,[CH2]C(=O)NCNC(=O)C(N)C#N + [H],4.263
N-H,CC(=O)[N]CNC(=O)C(N)C#N + [H],4.706
C-H,CC(=O)N[CH]NC(=O)C(N)C#N + [H],3.967
N-H,CC(=O)NC[N]C(=O)C(N)C#N + [H],4.920
C-H,CC(=O)NCNC(=O)[C](N)C#N + [H],3.443
N-H,CC(=O)NCNC(=O)C([NH])C#N + [H],4.461

CC(=O)NCNC(=O)C(N)C(C)=O:

bond,radicals formed,bond dissociation enthalpy (eV)
C-C,[CH3] + CC(=O)C(N)C(=O)NCN[C]=O,3.861
C-N,C[C]=O + CC(=O)C(N)C(=O)NC[NH],4.298
C-N,CC([NH])=O + [CH2]NC(=O)C(N)C(C)=O,3.986
C-N,[CH2]NC(C)=O + CC(=O)C(N)C([NH])=O,4.171
C-N,CC(=O)NC[NH] + CC(=O)C(N)[C]=O,4.502
C-N,CC(=O)[CH]C(=O)NCNC(C)=O + [NH2],3.469
C-C,CC(=O)NCNC(=O)[CH]N + C[C]=O,3.069
C-C,CC(=O)NCNC(=O)C(N)[C]=O + [CH3],3.833
C-H,[CH2]C(=O)NCNC(=O)C(N)C(C)=O + [H],4.263
N-H,CC(=O)[N]CNC(=O)C(N)C(C)=O + [H],4.734
C-H,CC(=O)N[CH]NC(=O)C(N)C(C)=O + [H],3.905
N-H,CC(=O)NC[N]C(=O)C(N)C(C)=O + [H],4.970
C-H,CC(=O)NCNC(=O)[C](N)C(C)=O + [H],3.168
N-H,CC(=O)NCNC(=O)C([NH])C(C)=O + [H],4.444
C-H,[CH2]C(=O)C(N)C(=O)NCNC(C)=O + [H],4.149

CC(=O)NCNC(=O)C(N)C(C)C:

bond,radicals formed,bond dissociation enthalpy (eV)
C-C,[CH3] + CC(C)C(N)C(=O)NCN[C]=O,3.920
C-N,C[C]=O + CC(C)C(N)C(=O)NC[NH],4.310
C-N,CC([NH])=O + [CH2]NC(=O)C(N)C(C)C,4.009
C-N,[CH2]NC(C)=O + CC(C)C(N)C([NH])=O,4.136
C-N,CC(=O)NC[NH] + CC(C)C(N)[C]=O,4.348
C-C,CC(=O)NCN[C]=O + CC(C)[CH]N,3.632
C-N,CC(=O)NCNC(=O)[CH]C(C)C + [NH2],3.556
C-C,CC(=O)NCNC(=O)[CH]N + C[CH]C,3.226
C-C,C[CH]C(N)C(=O)NCNC(C)=O + [CH3],3.857
C-H,[CH2]C(=O)NCNC(=O)C(N)C(C)C + [H],4.257
N-H,CC(=O)[N]CNC(=O)C(N)C(C)C + [H],4.757
C-H,CC(=O)N[CH]NC(=O)C(N)C(C)C + [H],3.945
N-H,CC(=O)NC[N]C(=O)C(N)C(C)C + [H],4.826
C-H,CC(=O)NCNC(=O)[C](N)C(C)C + [H],3.747
N-H,CC(=O)NCNC(=O)C([NH])C(C)C + [H],4.372
C-H,C[C](C)C(N)C(=O)NCNC(C)=O + [H],4.226
C-H,[CH2]C(C)C(N)C(=O)NCNC(C)=O + [H],4.417

CC(=O)NCNC(=O)C(N)C(F)(F)F:

bond,radicals formed,bond dissociation enthalpy (eV)
C-C,[CH3] + NC(C(=O)NCN[C]=O)C(F)(F)F,3.887
C-N,C[C]=O + [NH]CNC(=O)C(N)C(F)(F)F,4.293
C-N,CC([NH])=O + [CH2]NC(=O)C(N)C(F)(F)F,4.033
C-N,[CH2]NC(C)=O + [NH]C(=O)C(N)C(F)(F)F,4.169
C-N,CC(=O)NC[NH] + NC([C]=O)C(F)(F)F,4.409
C-C,CC(=O)NCN[C]=O + N[CH]C(F)(F)F,3.435
C-N,CC(=O)NCNC(=O)[CH]C(F)(F)F + [NH2],3.758
C-C,CC(=O)NCNC(=O)[CH]N + F[C](F)F,3.587
C-F,CC(=O)NCNC(=O)C(N)[C](F)F + [F],5.465
C-H,[CH2]C(=O)NCNC(=O)C(N)C(F)(F)F + [H],4.263
N-H,CC(=O)[N]CNC(=O)C(N)C(F)(F)F + [H],4.698
C-H,CC(=O)N[CH]NC(=O)C(N)C(F)(F)F + [H],3.960
N-H,CC(=O)NC[N]C(=O)C(N)C(F)(F)F + [H],4.895
N-H,CC(=O)NCNC(=O)C([NH])C(F)(F)F + [H],4.475

CC(=O)NCNC(=O)C(N)C=O:

bond,radicals formed,bond dissociation enthalpy (eV)
C-C,[CH3] + NC(C=O)C(=O)NCN[C]=O,3.868
C-N,C[C]=O + [NH]CNC(=O)C(N)C=O,4.268
C-N,CC([NH])=O + [CH2]NC(=O)C(N)C=O,3.994
C-N,[CH2]NC(C)=O + [NH]C(=O)C(N)C=O,4.266
C-N,CC(=O)NC[NH] + NC([C]=O)C=O,4.489
C-C,CC(=O)NCN[C]=O + N[CH]C=O,2.872
C-N,CC(=O)NCNC(=O)[CH]C=O + [NH2],3.455
C-C,CC(=O)NCNC(=O)[CH]N + [CH]=O,3.065
C-H,[CH2]C(=O)NCNC(=O)C(N)C=O + [H],4.263
N-H,CC(=O)[N]CNC(=O)C(N)C=O + [H],4.740
C-H,CC(=O)N[CH]NC(=O)C(N)C=O + [H],3.914
N-H,CC(=O)NC[N]C(=O)C(N)C=O + [H],5.004
C-H,CC(=O)NCNC(=O)[C](N)C=O + [H],3.129
N-H,CC(=O)NCNC(=O)C([NH])C=O + [H],4.435
C-H,CC(=O)NCNC(=O)C(N)[C]=O + [H],4.036

CC(=O)NCNC(=O)C(N)CN:

bond,radicals formed,bond dissociation enthalpy (eV)
C-C,[CH3] + NCC(N)C(=O)NCN[C]=O,3.851
C-N,C[C]=O + [NH]CNC(=O)C(N)CN,4.285
C-N,CC([NH])=O + [CH2]NC(=O)C(N)CN,3.958
C-N,[CH2]NC(C)=O + [NH]C(=O)C(N)CN,4.175
C-N,CC(=O)NC[NH] + NCC(N)[C]=O,4.365
C-C,CC(=O)NCN[C]=O + N[CH]CN,3.613
C-N,CC(=O)NCNC(=O)[CH]CN + [NH2],3.649
C-C,CC(=O)NCNC(=O)[CH]N + [CH2]N,3.072
C-N,[CH2]C(N)C(=O)NCNC(C)=O + [NH2],3.826
C-H,[CH2]C(=O)NCNC(=O)C(N)CN + [H],4.260
N-H,CC(=O)[N]CNC(=O)C(N)CN + [H],4.720
C-H,CC(=O)N[CH]NC(=O)C(N)CN + [H],3.970
N-H,CC(=O)NC[N]C(=O)C(N)CN + [H],4.939
C-H,CC(=O)NCNC(=O)[C](N)CN + [H],3.549
N-H,CC(=O)NCNC(=O)C([NH])CN + [H],4.361
C-H,CC(=O)NCNC(=O)C(N)[CH]N + [H],4.120
N-H,CC(=O)NCNC(=O)C(N)C[NH] + [H],4.339

CC(=O)NCNC(=O)C(N)CO:

bond,radicals formed,bond dissociation enthalpy (eV)
C-C,[CH3] + NC(CO)C(=O)NCN[C]=O,3.869
C-N,C[C]=O + [NH]CNC(=O)C(N)CO,4.277
C-N,CC([NH])=O + [CH2]NC(=O)C(N)CO,3.997
C-N,[CH2]NC(C)=O + [NH]C(=O)C(N)CO,4.181
C-N,CC(=O)NC[NH] + NC([C]=O)CO,4.407
C-C,CC(=O)NCN[C]=O + N[CH]CO,3.694
C-N,CC(=O)NCNC(=O)[CH]CO + [NH2],3.640
C-C,CC(=O)NCNC(=O)[CH]N + [CH2]O,3.287
C-O,[CH2]C(N)C(=O)NCNC(C)=O + [OH],4.226
C-H,[CH2]C(=O)NCNC(=O)C(N)CO + [H],4.265
N-H,CC(=O)[N]CNC(=O)C(N)CO + [H],4.771
C-H,CC(=O)N[CH]NC(=O)C(N)CO + [H],4.066
N-H,CC(=O)NC[N]C(=O)C(N)CO + [H],4.954
N-H,CC(=O)NCNC(=O)C([NH])CO + [H],4.442
C-H,CC(=O)NCNC(=O)C(N)[CH]O + [H],4.049
O-H,CC(=O)NCNC(=O)C(N)C[O] + [H],4.637

CC(=O)NCNC(=O)C(N)Cl:

bond,radicals formed,bond dissociation enthalpy (eV)
C-C,[CH3] + NC(Cl)C(=O)NCN[C]=O,3.918
C-N,C[C]=O + [NH]CNC(=O)C(N)Cl,4.346
C-N,CC([NH])=O + [CH2]NC(=O)C(N)Cl,4.082
C-N,[CH2]NC(C)=O + [NH]C(=O)C(N)Cl,4.152
C-N,CC(=O)NC[NH] + NC(Cl)[C]=O,4.454
C-C,CC(=O)NCN[C]=O + N[CH]Cl,3.651
C-N,CC(=O)NCNC(=O)[CH]Cl + [NH2],3.637
C-Cl,CC(=O)NCNC(=O)[CH]N + [Cl],3.141
C-H,[CH2]C(=O)NCNC(=O)C(N)Cl + [H],4.307
N-H,CC(=O)[N]CNC(=O)C(N)Cl + [H],4.821
C-H,CC(=O)N[CH]NC(=O)C(N)Cl + [H],4.022
N-H,CC(=O)NC[N]C(=O)C(N)Cl + [H],4.867
C-H,CC(=O)NCNC(=O)[C](N)Cl + [H],3.924
N-H,CC(=O)NCNC(=O)C([NH])Cl + [H],4.577